## Geometry, computed (gas phase, Å, at the energy minimum)

### C/C=N\C(=O)CF, C4H6FNO

Rotational constants (GHz): 3.366, 2.343, 1.719

13
C/C=N\C(=O)CF
N 0.234 -0.541 1.092
C -1.770 0.412 -0.001
H 2.847 -0.199 -0.187
H -2.756 -0.038 0.116
H -1.274 0.256 2.143
O 0.662 -1.979 -0.646
H -1.905 1.494 -0.002
H 1.925 -0.032 -1.703
C -0.900 0.025 1.149
C 0.834 -0.913 -0.104
F 1.573 1.357 -0.284
H -1.351 0.101 -0.954
C 1.881 0.055 -0.620

### C/C=N/C(=O)CO, C4H7NO2

Rotational constants (GHz): 8.542, 1.286, 1.162

14
C/C=N/C(=O)CO
H 2.253 -1.336 0.261
C 1.249 -1.758 0.161
H -1.700 0.502 -0.383
H -1.795 2.333 1.415
C -1.074 2.389 0.599
C 0.409 -0.762 -0.594
H -0.143 2.817 0.960
H 0.798 -2.866 -1.320
O -0.080 -1.033 -1.668
H 0.841 -1.861 1.171
N 0.315 0.500 0.022
C -0.841 1.036 0.033
H -1.507 3.034 -0.165
O 1.276 -2.995 -0.491

### C/C=N\C(=O)C[Si](C)(C)C, C7H15NOSi

Rotational constants (GHz): 2.069, 0.597, 0.564

25
C/C=N\C(=O)C[Si](C)(C)C
O 1.409 0.225 -1.798
H 2.540 -3.092 -2.608
C -0.777 2.507 -0.521
H -0.648 1.064 3.227
C 0.877 -0.404 -0.908
H -1.642 3.161 -0.396
H -0.803 2.097 -1.531
C -0.680 1.855 2.476
H 2.572 -3.718 -0.969
C 0.797 -2.664 -1.481
H -2.340 -0.395 -0.395
H 0.123 3.117 -0.440
H 1.629 0.697 0.722
H 0.714 -0.762 1.195
C 2.276 -2.861 -1.576
H -1.548 2.481 2.691
H 0.212 2.470 2.597
H 0.180 -3.532 -1.707
C 0.760 0.077 0.499
Si -0.788 1.148 0.751
N 0.177 -1.601 -1.166
H -3.214 0.702 0.684
H -2.344 -0.685 1.342
C -2.314 0.093 0.579
H 2.831 -1.980 -1.268

### C/C=N/C(=O)Cc1ccc(C)cc1, C11H13NO

Rotational constants (GHz): 1.260, 0.505, 0.429

26
C/C=N/C(=O)Cc1ccc(C)cc1
C 0.411 -2.052 2.976
H 1.608 -0.954 1.472
H -0.772 2.357 1.711
H -2.550 -0.671 -1.394
C -1.364 0.660 -0.205
C -0.908 -1.174 -3.505
H 0.590 3.129 0.868
N 0.582 0.340 2.696
H -0.247 -1.794 3.800
C -0.155 1.337 -0.070
C 0.815 1.171 -1.058
H 0.013 -1.603 -3.896
H -0.126 -2.669 2.255
H 1.341 0.236 -2.911
H -1.363 -0.585 -4.302
H 1.248 -2.646 3.347
H -2.123 0.768 0.559
H 1.766 1.680 -0.960
C 0.575 0.354 -2.155
H -1.589 -1.988 -3.265
C 0.922 -0.822 2.313
C -0.638 -0.321 -2.299
O 2.287 1.781 2.156
C 1.135 1.445 2.024
C 0.142 2.178 1.147
C -1.602 -0.156 -1.306